Calculated reaction enthalpies from bond strengths (gas phase, 298.15 K, bond dissociation enthalpies in kJ/mol, machine-learned potential, ±1.9 kJ/mol)

C1CN1 + F -> FC1CN1 + [H][H]; broken C-H in C1CN1 438.6, F-H in F 570.3; formed C-F in FC1CN1 504.1, H-H in [H][H] 435.4; ΔH 1008.9 - 939.5 = 69.4 kJ/mol

CC(C)(Cl)CCN + C -> CCl + CC(C)CCN; broken Cl-C in CC(C)(Cl)CCN 355.6, C-H in C 438.0; formed Cl-C in CCl 349.7, C-H in CC(C)CCN 403.9; ΔH 793.6 - 753.6 = 40.0 kJ/mol

C#CCC=CC=CCO + OO -> C#CCC=CC=CO + OCO; broken C-C in C#CCC=CC=CCO 413.1, O-O in OO 209.5; formed C-O in C#CCC=CC=CO 460.1, C-O in OCO 412.8; ΔH 622.6 - 872.9 = -250.3 kJ/mol

C=Cc1nnc[nH]1 + Br -> Brc1nnc[nH]1 + C=C; broken C-C in C=Cc1nnc[nH]1 519.6, Br-H in Br 364.7; formed C-Br in Brc1nnc[nH]1 352.9, C-H in C=C 462.1; ΔH 884.3 - 815.0 = 69.3 kJ/mol

N#CC(O)(CF)CBr + ClCl -> N#CC(O)(Cl)CBr + FCCl; broken C-C in N#CC(O)(CF)CBr 321.4, Cl-Cl in ClCl 242.0; formed C-Cl in N#CC(O)(Cl)CBr 279.3, C-Cl in FCCl 355.1; ΔH 563.4 - 634.4 = -71.0 kJ/mol

CCOCF + Cl -> FCCl + CCO; broken C-O in CCOCF 394.6, Cl-H in Cl 431.1; formed C-Cl in FCCl 355.1, O-H in CCO 438.5; ΔH 825.7 - 793.6 = 32.1 kJ/mol